Conformers of CC(=O)O/C=C\C=N\[SiH3], calculated (isolated molecules, atoms numbered as in the SMILES, hydrogens last, machine-learned potential, ±0.4 kJ/mol)

conformer: shape | ΔE (kJ/mol)
1: C1-C2-O4-C5 -180°; C2-O4-C5-C6 180°; C5-C6-C7-N8 -180° | 0.0
2: C1-C2-O4-C5 -180°; C2-O4-C5-C6 -180°; C5-C6-C7-N8 180° | 7.7
3: C1-C2-O4-C5 -179°; C2-O4-C5-C6 -177°; C5-C6-C7-N8 0° | 14.8
4: C1-C2-O4-C5 2°; C2-O4-C5-C6 -169°; C5-C6-C7-N8 179° | 27.8